Calculated enthalpies of isomers of C13H17N3O3S (isolated molecules, 298.15 K, from a machine-learned potential, ±1.3 kJ/mol)

isomer	relative enthalpy (kJ/mol)
O=C(C[C@@H]1CNc2c(O)nnc(O)c2C1)[C@H]1CCSC1	0
O=C(C[C@@H]1CNc2c(O)nnc(O)c2C1)[C@@H]1CCSC1	1